Tautomers, computed (isolated molecules, 298.15 K, ±1.9 kJ/mol)

tautomer A,tautomer B,ΔH (A to B) (kJ/mol),ΔG (A to B) (kJ/mol),B at equilibrium (%)
CC(=O)c1ccccc1N,CC(O)=C1C=CC=CC1=N,141.4,141.0,<1
CC(=O)c1ccccc1N,CC(=O)C1=CC=CCC1=N,133.1,131.0,<1
CC(=O)c1ccccc1N,C=C(O)C1C=CC=CC1=N,175.6,177.5,<1
CC(=O)c1ccccc1N,CC(=O)C1C=CC=CC1=N,142.1,138.7,<1
CC(=O)c1ccccc1O,C=C(O)C1C=CC=CC1=O,158.6,157.2,<1
CC(=O)c1ccccc1O,CC(=O)C1=CCC=CC1=O,105.4,100.3,<1
CC(=O)c1ccccc1O,C=C(O)C1=CC=CCC1=O,147.3,144.3,<1